Computed bond strengths of CCC(N)CCl (isolated molecules, 298.15 K, machine-learned potential, ±0.4 kcal/mol)

bond,radicals formed,bond dissociation enthalpy (kcal/mol)
C-H,[CH2]CC(N)CCl + [H],101.3
N-H,CCC([NH])CCl + [H],101.2
C-H,C[CH]C(N)CCl + [H],99.6
C-H,CCC(N)[CH]Cl + [H],98.3
C-C,[CH3] + [CH2]C(N)CCl,89.7
C-H,CC[C](N)CCl + [H],88.8
C-Cl,[CH2]C(N)CC + [Cl],86.3
C-N,CC[CH]CCl + [NH2],85.7
C-C,CC[CH]N + [CH2]Cl,83.3
C-C,[CH2]C + N[CH]CCl,79.8